Enthalpies of isomers (calculated, gas phase, 298.15 K):

**C5H12N4O4 (±0.01 eV)**

isomer	relative enthalpy (eV)
NN[C@H]1CCO[C@H](OC[N+](=O)[O-])N1	0.000
NN[C@H]1CCO[C@@H](OC[N+](=O)[O-])N1	0.064

**C4H10N2O4 (±0.02 eV)**

isomer	relative enthalpy (eV)
N[C@](O)(CCCO)[N+](=O)[O-]	0.000
CO[C@](O)(CN)C[N+](=O)[O-]	0.426
NCC[C@H](O)CO[N+](=O)[O-]	1.554

**C9H14N2 (±0.02 eV)**

isomer	relative enthalpy (eV)
CCc1ccnc(C(C)C)n1	0.000
CC(C)c1c[nH]c(C2CC2)n1	0.818
CNc1ccc(N(C)C)cc1	0.974
C=C[C@H](C#CC)N/C=C\CN	3.410

**C11H17BO2 (±0.03 eV)**

isomer	relative enthalpy (eV)
CC(C)(C)c1cccc(CB(O)O)c1	0.000
CC(C)(C)[C@H](B(O)O)c1ccccc1	0.194

**C12H16O3S (±0.011 eV)**

isomer	relative enthalpy (eV)
CS(=O)(=O)[C@H]1CCC[C@H](c2ccccc2)O1	0.000
CS(=O)(=O)[C@H]1CCC[C@@H](c2ccccc2)O1	0.005

**C4H8N2O2 (±0.008 eV)**

isomer	relative enthalpy (eV)
CC(=O)O[N@]1C[C@H]1N	0.000
CC(=O)O[N@]1C[C@@H]1N	0.076

**C12H18ClN5O3S (±0.04 eV)**

isomer	relative enthalpy (eV)
CCC(=O)[C@H]1CC[C@@H](NC(=O)N[C@@H](S)n2ncc(Cl)n2)CO1	0.000
O=C(N[C@H]1CN[C@H]2CCN[C@H]2C1)OCc1nc(Cl)c(NO)s1	0.905

**C11H14O3 (±0.01 eV)**

isomer	relative enthalpy (eV)
COc1ccc(C[C@H](O)[C@H]2CO2)cc1	0.000
COc1ccc(C[C@H](O)[C@@H]2CO2)cc1	0.022